# Computed bonds broken and formed (isolated molecules, 298.15 K, bond dissociation enthalpies in kcal/mol, from a machine-learned potential, ±0.5 kcal/mol)

CSC(CO)NC(=O)c1ccccc1 + [H][H] (hydrogen) → NC(=O)c1ccccc1 (carbamoylbenzene) + CSCCO: ΔH -9.8 kcal/mol
  broken: N-C in CSC(CO)NC(=O)c1ccccc1 90.6, H-H in [H][H] (hydrogen) 104.1
  formed: N-H in NC(=O)c1ccccc1 (carbamoylbenzene) 110.4, C-H in CSCCO 94.1

CCCC1CC1 + OO (hydrogen peroxide) → CO (methanol) + OCCC1CC1 ((2-hydroxyethyl)cyclopropane): ΔH -46.9 kcal/mol
  broken: C-C in CCCC1CC1 89.4, O-O in OO (hydrogen peroxide) 50.1
  formed: C-O in CO (methanol) 91.8, C-O in OCCC1CC1 ((2-hydroxyethyl)cyclopropane) 94.6